Computed enthalpies of homolysis (gas phase, 298.15 K, ±0.02 eV):

Fc1cnccc1Br:

{"bond": "C-F", "radicals_formed": "fluorine atom, [F] + Brc1[c]cncc1", "enthalpy_of_homolysis_ev": 5.402}
{"bond": "C-H", "radicals_formed": "Fc1cnc[c]c1Br + hydrogen atom, [H]", "enthalpy_of_homolysis_ev": 4.953}
{"bond": "C-H", "radicals_formed": "Fc1cn[c]cc1Br + hydrogen atom, [H]", "enthalpy_of_homolysis_ev": 4.709}
{"bond": "C-H", "radicals_formed": "Fc1[c]nccc1Br + hydrogen atom, [H]", "enthalpy_of_homolysis_ev": 4.690}
{"bond": "C-Br", "radicals_formed": "Fc1[c]ccnc1 + bromine atom, [Br]", "enthalpy_of_homolysis_ev": 3.532}

Fc1cnccc1S:

{"bond": "C-F", "radicals_formed": "fluorine atom, [F] + Sc1[c]cncc1", "enthalpy_of_homolysis_ev": 5.443}
{"bond": "C-H", "radicals_formed": "Fc1cnc[c]c1S + hydrogen atom, [H]", "enthalpy_of_homolysis_ev": 4.931}
{"bond": "C-H", "radicals_formed": "Fc1cn[c]cc1S + hydrogen atom, [H]", "enthalpy_of_homolysis_ev": 4.708}
{"bond": "C-H", "radicals_formed": "Fc1[c]nccc1S + hydrogen atom, [H]", "enthalpy_of_homolysis_ev": 4.684}
{"bond": "C-S", "radicals_formed": "Fc1[c]ccnc1 + sulfanyl radical, [SH]", "enthalpy_of_homolysis_ev": 3.911}
{"bond": "S-H", "radicals_formed": "Fc1cnccc1[S] + hydrogen atom, [H]", "enthalpy_of_homolysis_ev": 3.697}

N#Cc1ccncc1F:

{"bond": "C-C", "radicals_formed": "[C]#N + Fc1[c]ccnc1", "enthalpy_of_homolysis_ev": 5.687}
{"bond": "C-F", "radicals_formed": "N#Cc1[c]cncc1 + fluorine atom, [F]", "enthalpy_of_homolysis_ev": 5.419}
{"bond": "C-H", "radicals_formed": "N#Cc1[c]cncc1F + hydrogen atom, [H]", "enthalpy_of_homolysis_ev": 4.986}
{"bond": "C-H", "radicals_formed": "N#Cc1c[c]ncc1F + hydrogen atom, [H]", "enthalpy_of_homolysis_ev": 4.738}
{"bond": "C-H", "radicals_formed": "N#Cc1ccn[c]c1F + hydrogen atom, [H]", "enthalpy_of_homolysis_ev": 4.717}

N#Cc1cnccc1N:

{"bond": "C-C", "radicals_formed": "[C]#N + Nc1[c]cncc1", "enthalpy_of_homolysis_ev": 5.913}
{"bond": "C-H", "radicals_formed": "N#Cc1cnc[c]c1N + hydrogen atom, [H]", "enthalpy_of_homolysis_ev": 4.960}
{"bond": "C-N", "radicals_formed": "N#Cc1[c]ccnc1 + amino radical, [NH2]", "enthalpy_of_homolysis_ev": 4.811}
{"bond": "C-H", "radicals_formed": "N#Cc1[c]nccc1N + hydrogen atom, [H]", "enthalpy_of_homolysis_ev": 4.691}
{"bond": "C-H", "radicals_formed": "N#Cc1cn[c]cc1N + hydrogen atom, [H]", "enthalpy_of_homolysis_ev": 4.684}
{"bond": "N-H", "radicals_formed": "N#Cc1cnccc1[NH] + hydrogen atom, [H]", "enthalpy_of_homolysis_ev": 4.284}

N#Cc1cnccc1O:

{"bond": "C-C", "radicals_formed": "[C]#N + Oc1[c]cncc1", "enthalpy_of_homolysis_ev": 5.856}
{"bond": "C-H", "radicals_formed": "N#Cc1cnc[c]c1O + hydrogen atom, [H]", "enthalpy_of_homolysis_ev": 5.034}
{"bond": "C-O", "radicals_formed": "N#Cc1[c]ccnc1 + hydroxyl radical, [OH]", "enthalpy_of_homolysis_ev": 5.032}
{"bond": "C-H", "radicals_formed": "N#Cc1cn[c]cc1O + hydrogen atom, [H]", "enthalpy_of_homolysis_ev": 4.700}
{"bond": "C-H", "radicals_formed": "N#Cc1[c]nccc1O + hydrogen atom, [H]", "enthalpy_of_homolysis_ev": 4.699}
{"bond": "O-H", "radicals_formed": "N#Cc1cnccc1[O] + hydrogen atom, [H]", "enthalpy_of_homolysis_ev": 4.241}

NCc1ccncc1F:

{"bond": "C-F", "radicals_formed": "NCc1[c]cncc1 + fluorine atom, [F]", "enthalpy_of_homolysis_ev": 5.442}
{"bond": "C-H", "radicals_formed": "NCc1[c]cncc1F + hydrogen atom, [H]", "enthalpy_of_homolysis_ev": 4.898}
{"bond": "C-H", "radicals_formed": "NCc1c[c]ncc1F + hydrogen atom, [H]", "enthalpy_of_homolysis_ev": 4.695}
{"bond": "C-H", "radicals_formed": "NCc1ccn[c]c1F + hydrogen atom, [H]", "enthalpy_of_homolysis_ev": 4.690}
{"bond": "N-H", "radicals_formed": "[NH]Cc1ccncc1F + hydrogen atom, [H]", "enthalpy_of_homolysis_ev": 4.329}
{"bond": "C-C", "radicals_formed": "[CH2]N + Fc1[c]ccnc1", "enthalpy_of_homolysis_ev": 4.249}
{"bond": "C-H", "radicals_formed": "N[CH]c1ccncc1F + hydrogen atom, [H]", "enthalpy_of_homolysis_ev": 3.434}
{"bond": "C-N", "radicals_formed": "amino radical, [NH2] + [CH2]c1ccncc1F", "enthalpy_of_homolysis_ev": 3.215}